Calculated bonds broken and formed (gas phase, 298.15 K, bond dissociation enthalpies in kJ/mol, ±2 kJ/mol):

CC(C)(C)CC=CCN + CCl -> CCC=CCN + CC(C)(C)Cl
Broken: C-C in CC(C)(C)CC=CCN 302, C-Cl in CCl 350
Formed: C-C in CCC=CCN 314, C-Cl in CC(C)(C)Cl 357
ΔH = 652 - 671 = -19 kJ/mol